Electron affinities of radicals, computed (isolated molecules, 298.15 K, ±0.6 kcal/mol)

radical	anion	electron affinity (kcal/mol)
[C]#Cc1cc(CC)cc(C(N)=O)c1	[C-]#Cc1cc(CC)cc(C(N)=O)c1	78.4
C#Cc1cc(CC)cc(C([NH])=O)c1	C#Cc1cc(CC)cc(C([NH-])=O)c1	73.1
CN(C)c1ccc(C([O])=O)s1	CN(C)c1ccc(C(=O)[O-])s1	80.5